Reaction thermochemistry (calculated, gas phase, 298.15 K, ±0.03 eV)

reaction	type	reaction enthalpy (eV)	Gibbs energy of reaction (eV)
CC(=O)C1CN(C(C)=O)CCO1 + ClCl = CC(=O)C1CN(C(C)=O)C(Cl)CO1 + Cl	chlorination of a saturated carbon	-1.355	-1.324
CC(=O)C1CN(C(C)=O)CCO1 + ClCl = CC(=O)C1OCCN(C(C)=O)C1Cl + Cl	chlorination of a saturated carbon	-1.394	-1.353
CC(=O)C1CN(C(C)=O)CCO1 + [H][H] = CC(=O)N1CCOC(C(C)O)C1	hydrogenation of the C=O bond	-0.712	-0.308
CC(=O)C1CN(C(C)=O)CCO1 + C = CC + CC(=O)C1CN(C=O)CCO1	exchange of groups with methane	0.305	0.268
CC(=O)C1CN(C(C)=O)CCO1 + NO = CC(=O)N1CCOC(C(C)=NO)C1 + O	oxime formation	-0.489	-0.398
CC(=O)C1CN(C(C)=O)CCO1 + CN = CN=C(C)C1CN(C(C)=O)CCO1 + O	imine formation with methylamine	-0.062	-0.023
CC(=O)C1CN(C(C)=O)CCO1 + C = CC + CC(=O)N1CCOC(C=O)C1	exchange of groups with methane	0.471	0.422
CC(=O)C1CN(C(C)=O)CCO1 + O = CC(=O)N1CCOC(C(C)(O)O)C1	hydration of the carbonyl group	-0.313	0.216
CC(=O)C1CN(C(F)(F)F)CCO1 + [H][H] = CC(O)C1CN(C(F)(F)F)CCO1	hydrogenation of the C=O bond	-0.688	-0.305
CC(=O)C1CN(C(F)(F)F)CCO1 + CN = CN=C(C)C1CN(C(F)(F)F)CCO1 + O	imine formation with methylamine	-0.066	-0.028
CC(=O)C1CN(C(F)(F)F)CCO1 + C = CC1CN(C(F)(F)F)CCO1 + CC=O	exchange of groups with methane	0.266	0.175
CC(=O)C1CN(C(F)(F)F)CCO1 + CO = COC(C)(O)C1CN(C(F)(F)F)CCO1	addition of methanol to the carbonyl group	-0.459	0.132
CC(=O)C1CN(C(F)(F)F)CCO1 + ClCl = CC(=O)C1CN(C(F)(F)F)CC(Cl)O1 + Cl	chlorination of a saturated carbon	-1.357	-1.331
CC(=O)C1CN(C(F)(F)F)CCO1 + ClCl = CC(=O)C1OCCN(C(F)(F)F)C1Cl + Cl	chlorination of a saturated carbon	-1.311	-1.278
CC(=O)C1CN(C(F)(F)F)CCO1 + C = CC + O=CC1CN(C(F)(F)F)CCO1	exchange of groups with methane	0.466	0.420
CC(=O)C1CN(C(F)(F)F)CCO1 + NO = CC(=NO)C1CN(C(F)(F)F)CCO1 + O	oxime formation	-0.487	-0.432
CC(=O)C1CN(C(N)=O)CCO1 + CN = CN=C(C)C1CN(C(N)=O)CCO1 + O	imine formation with methylamine	-0.060	-0.021
CC(=O)C1CN(C(N)=O)CCO1 + [H][H] = CC(O)C1CN(C(N)=O)CCO1	hydrogenation of the C=O bond	-0.719	-0.327
CC(=O)C1CN(C(N)=O)CCO1 + O = CC(=O)C1CN(C(=O)O)CCO1 + N	hydrolysis of the C(=O)-N bond	-0.054	-0.058
CC(=O)C1CN(C(N)=O)CCO1 + CO = COC(C)(O)C1CN(C(N)=O)CCO1	addition of methanol to the carbonyl group	-0.444	0.148
CC(=O)C1CN(C(N)=O)CCO1 + O = CC(O)(O)C1CN(C(N)=O)CCO1	hydration of the carbonyl group	-0.314	0.216
CC(=O)C1CN(C(N)=O)CCO1 + C = CC + NC(=O)N1CCOC(C=O)C1	exchange of groups with methane	0.469	0.424
CC(=O)C1CN(C(N)=O)CCO1 + ClCl = NC(=O)N1CCOC(C(=O)CCl)C1 + Cl	chlorination of a saturated carbon	-1.064	-1.003
CC(=O)C1CN(C(N)=O)CCO1 + C#N = CC(O)(C#N)C1CN(C(N)=O)CCO1	addition of hydrogen cyanide to the carbonyl group	-0.566	-0.050
CC(=O)C1CN(C=O)CCO1 + C = CC1CN(C=O)CCO1 + CC=O	exchange of groups with methane	0.278	0.190
CC(=O)C1CN(C=O)CCO1 + ClCl = CC(=O)C1OCCN(C=O)C1Cl + Cl	chlorination of a saturated carbon	-1.337	-1.302
CC(=O)C1CN(C=O)CCO1 + C = CC + O=CC1CN(C=O)CCO1	exchange of groups with methane	0.472	0.426
CC(=O)C1CN(C=O)CCO1 + O = CC(O)(O)C1CN(C=O)CCO1	hydration of the carbonyl group	-0.319	0.212
CC(=O)C1CN(C=O)CCO1 + NO = CC(=NO)C1CN(C=O)CCO1 + O	oxime formation	-0.487	-0.400
CC(=O)C1CN(C=O)CCO1 + CO = COC(C)(O)C1CN(C=O)CCO1	addition of methanol to the carbonyl group	-0.419	0.178
CC(=O)C1CN(C=O)CCO1 + ClCl = CC(=O)C1(Cl)CN(C=O)CCO1 + Cl	chlorination of a saturated carbon	-1.428	-1.386
CC(=O)C1CN(C=O)CCO1 + OO = CC(=O)C1CN(C(=O)O)CCO1 + O	oxidation of the C(=O)-H group with hydrogen peroxide	-3.557	-3.499
CC(=O)C1CN(CO)CCO1 + O = CC(O)(O)C1CN(CO)CCO1	hydration of the carbonyl group	-0.167	0.358
CC(=O)C1CN(CO)CCO1 + ClCl = CC(=O)C1(Cl)CN(CO)CCO1 + Cl	chlorination of a saturated carbon	-1.406	-1.375
CC(=O)C1CN(CO)CCO1 + CN = CN=C(C)C1CN(CO)CCO1 + O	imine formation with methylamine	-0.037	0.001
CC(=O)C1CN(CO)CCO1 = CC(=O)C1CN(C=O)CCO1 + [H][H]	loss of hydrogen from the alcohol	0.106	-0.277
CC(=O)C1CN(CO)CCO1 + C = CC + O=CC1CN(CO)CCO1	exchange of groups with methane	0.461	0.414
CC(=O)C1CN(CO)CCO1 + CO = COC(C)(O)C1CN(CO)CCO1	addition of methanol to the carbonyl group	-0.432	0.157
CC(=O)C1CN(CO)CCO1 + [H][H] = CC(O)C1CN(CO)CCO1	hydrogenation of the C=O bond	-0.725	-0.325
CC(=O)C1CN(CO)CCO1 + NO = CC(=NO)C1CN(CO)CCO1 + O	oxime formation	-0.461	-0.402
CC(=O)C1CN(F)CCO1 + CN = CN=C(C)C1CN(F)CCO1 + O	imine formation with methylamine	-0.026	0.010
CC(=O)C1CN(F)CCO1 + O = CC(O)(O)C1CN(F)CCO1	hydration of the carbonyl group	-0.313	0.209
CC(=O)C1CN(F)CCO1 + ClCl = CC(=O)C1OCCN(F)C1Cl + Cl	chlorination of a saturated carbon	-1.304	-1.269
CC(=O)C1CN(F)CCO1 + ClCl = CC(=O)C1CN(F)CC(Cl)O1 + Cl	chlorination of a saturated carbon	-1.323	-1.296
CC(=O)C1CN(F)CCO1 + NO = CC(=NO)C1CN(F)CCO1 + O	oxime formation	-0.483	-0.431
CC(=O)C1CN(F)CCO1 + C#N = CC(O)(C#N)C1CN(F)CCO1	addition of hydrogen cyanide to the carbonyl group	-0.550	-0.043
CC(=O)C1CN(F)CCO1 + [H][H] = CC(O)C1CN(F)CCO1	hydrogenation of the C=O bond	-0.703	-0.301
CC(=O)C1CN(F)CCO1 + C = CC1CN(F)CCO1 + CC=O	exchange of groups with methane	0.263	0.175
CC(=O)C1CN(N(C)C)CCO1 + NO = CC(=NO)C1CN(N(C)C)CCO1 + O	oxime formation	-0.464	-0.382
CC(=O)C1CN(N(C)C)CCO1 + C#N = CN(C)N1CCOC(C(C)(O)C#N)C1	addition of hydrogen cyanide to the carbonyl group	-0.573	-0.061
CC(=O)C1CN(N(C)C)CCO1 + CN = CN=C(C)C1CN(N(C)C)CCO1 + O	imine formation with methylamine	-0.011	0.022
CC(=O)C1CN(N(C)C)CCO1 + O = CN(C)N1CCOC(C(C)(O)O)C1	hydration of the carbonyl group	-0.291	0.233
CC(=O)C1CN(N(C)C)CCO1 + ClCl = CC(=O)C1OCCN(N(C)C)C1Cl + Cl	chlorination of a saturated carbon	-1.408	-1.380
CC(=O)C1CN(N(C)C)CCO1 + ClCl = CC(=O)C1(Cl)CN(N(C)C)CCO1 + Cl	chlorination of a saturated carbon	-1.406	-1.379
CC(=O)C1CN(N(C)C)CCO1 + C = CC + CN(C)N1CCOC(C=O)C1	exchange of groups with methane	0.458	0.410
CC(=O)C1CN(N(C)C)CCO1 + [H][H] = CC(O)C1CN(N(C)C)CCO1	hydrogenation of the C=O bond	-0.706	-0.307
CC(=O)C1CN(N)CCO1 + CO = COC(C)(O)C1CN(N)CCO1	addition of methanol to the carbonyl group	-0.433	0.152
CC(=O)C1CN(N)CCO1 + C = CC1CN(N)CCO1 + CC=O	exchange of groups with methane	0.304	0.216
CC(=O)C1CN(N)CCO1 + ClCl = CC(=O)C1CN(N)CC(Cl)O1 + Cl	chlorination of a saturated carbon	-1.375	-1.349
CC(=O)C1CN(N)CCO1 + C = CC + NN1CCOC(C=O)C1	exchange of groups with methane	0.460	0.410
CC(=O)C1CN(N)CCO1 + O = CC(O)(O)C1CN(N)CCO1	hydration of the carbonyl group	-0.310	0.235
CC(=O)C1CN(N)CCO1 + CN = CN=C(C)C1CN(N)CCO1 + O	imine formation with methylamine	-0.038	-0.002
CC(=O)C1CN(N)CCO1 + NO = CC(=NO)C1CN(N)CCO1 + O	oxime formation	-0.447	-0.368
CC(=O)C1CN(N)CCO1 + C#N = CC(O)(C#N)C1CN(N)CCO1	addition of hydrogen cyanide to the carbonyl group	-0.421	0.076
CC(=O)C1CN(O)CCO1 + O = CC(O)(O)C1CN(O)CCO1	hydration of the carbonyl group	-0.280	0.248
CC(=O)C1CN(O)CCO1 + CN = CN=C(C)C1CN(O)CCO1 + O	imine formation with methylamine	0.015	0.059
CC(=O)C1CN(O)CCO1 + ClCl = CC(=O)C1CN(O)C(Cl)CO1 + Cl	chlorination of a saturated carbon	-1.342	-1.312
CC(=O)C1CN(O)CCO1 + C#N = CC(O)(C#N)C1CN(O)CCO1	addition of hydrogen cyanide to the carbonyl group	-0.532	-0.018
CC(=O)C1CN(O)CCO1 + C = CC + O=CC1CN(O)CCO1	exchange of groups with methane	0.459	0.410
CC(=O)C1CN(O)CCO1 + CO = COC(C)(O)C1CN(O)CCO1	addition of methanol to the carbonyl group	-0.437	0.145
CC(=O)C1CN(O)CCO1 + ClCl = O=C(CCl)C1CN(O)CCO1 + Cl	chlorination of a saturated carbon	-1.047	-1.017
CC(=O)C1CN(O)CCO1 + NO = CC(=NO)C1CN(O)CCO1 + O	oxime formation	-0.477	-0.422
CC(=O)C1CN(S(C)(=O)=O)CCO1 + ClCl = CS(=O)(=O)N1CCOC(C(=O)CCl)C1 + Cl	chlorination of a saturated carbon	-1.049	-1.011
CC(=O)C1CN(S(C)(=O)=O)CCO1 + [H][H] = CC(O)C1CN(S(C)(=O)=O)CCO1	hydrogenation of the C=O bond	-0.677	-0.272
CC(=O)C1CN(S(C)(=O)=O)CCO1 + O = CC(O)(O)C1CN(S(C)(=O)=O)CCO1	hydration of the carbonyl group	-0.335	0.196
CC(=O)C1CN(S(C)(=O)=O)CCO1 + C#N = CC(O)(C#N)C1CN(S(C)(=O)=O)CCO1	addition of hydrogen cyanide to the carbonyl group	-0.474	0.048
CC(=O)C1CN(S(C)(=O)=O)CCO1 + CN = CN=C(C)C1CN(S(C)(=O)=O)CCO1 + O	imine formation with methylamine	-0.082	-0.040
CC(=O)C1CN(S(C)(=O)=O)CCO1 + ClCl = CC(=O)C1CN(S(C)(=O)=O)C(Cl)CO1 + Cl	chlorination of a saturated carbon	-1.325	-1.266
CC(=O)C1CN(S(C)(=O)=O)CCO1 + NO = CC(=NO)C1CN(S(C)(=O)=O)CCO1 + O	oxime formation	-0.501	-0.439
CC(=O)C1CN(S(C)(=O)=O)CCO1 + C = CC1CN(S(C)(=O)=O)CCO1 + CC=O	exchange of groups with methane	0.257	0.167
CC(=O)C1CN([N+](=O)[O-])CCO1 + ClCl = O=C(CCl)C1CN([N+](=O)[O-])CCO1 + Cl	chlorination of a saturated carbon	-1.048	-1.013
CC(=O)C1CN([N+](=O)[O-])CCO1 + CO = COC(C)(O)C1CN([N+](=O)[O-])CCO1	addition of methanol to the carbonyl group	-0.481	0.108
CC(=O)C1CN([N+](=O)[O-])CCO1 + O = CC(O)(O)C1CN([N+](=O)[O-])CCO1	hydration of the carbonyl group	-0.331	0.194
CC(=O)C1CN([N+](=O)[O-])CCO1 + C = CC1CN([N+](=O)[O-])CCO1 + CC=O	exchange of groups with methane	0.241	0.153
CC(=O)C1CN([N+](=O)[O-])CCO1 + [H][H] = CC(O)C1CN([N+](=O)[O-])CCO1	hydrogenation of the C=O bond	-0.761	-0.363
CC(=O)C1CN([N+](=O)[O-])CCO1 + C#N = CC(O)(C#N)C1CN([N+](=O)[O-])CCO1	addition of hydrogen cyanide to the carbonyl group	-0.488	0.013
CC(=O)C1CN([N+](=O)[O-])CCO1 + ClCl = CC(=O)C1CN([N+](=O)[O-])CC(Cl)O1 + Cl	chlorination of a saturated carbon	-1.336	-1.310
CC(=O)C1CN([N+](=O)[O-])CCO1 + NO = CC(=NO)C1CN([N+](=O)[O-])CCO1 + O	oxime formation	-0.501	-0.447
CC(=O)C1CN(c2ccccc2)CCO1 + CO = COC(C)(O)C1CN(c2ccccc2)CCO1	addition of methanol to the carbonyl group	-0.437	0.156
CC(=O)C1CN(c2ccccc2)CCO1 + ClCl = CC(=O)C1CN(c2ccccc2)CC(Cl)O1 + Cl	chlorination of a saturated carbon	-1.327	-1.306
CC(=O)C1CN(c2ccccc2)CCO1 + ClCl = CC(=O)C1CN(c2ccccc2Cl)CCO1 + Cl	chlorination of the aromatic ring	-1.222	-1.186
CC(=O)C1CN(c2ccccc2)CCO1 + C#N = CC(O)(C#N)C1CN(c2ccccc2)CCO1	addition of hydrogen cyanide to the carbonyl group	-0.559	-0.043
CC(=O)C1CN(c2ccccc2)CCO1 + NO = CC(=NO)C1CN(c2ccccc2)CCO1 + O	oxime formation	-0.471	-0.415
CC(=O)C1CN(c2ccccc2)CCO1 + CN = CN=C(C)C1CN(c2ccccc2)CCO1 + O	imine formation with methylamine	-0.045	-0.006
CC(=O)C1CN(c2ccccc2)CCO1 + O[N+](=O)[O-] = CC(=O)C1CN(c2ccc([N+](=O)[O-])cc2)CCO1 + O	nitration of the aromatic ring with nitric acid	-1.379	-1.318
CC(=O)C1CN(c2ccccc2)CCO1 + [H][H] = CC(O)C1CN(c2ccccc2)CCO1	hydrogenation of the C=O bond	-0.730	-0.334